Reaction enthalpies from bond strengths, calculated (isolated molecules, 298.15 K, bond dissociation enthalpies in kcal/mol, machine-learned potential, ±0.4 kcal/mol):

NCCC=C=O + [H][H] -> CN + CC=C=O
Broken: C-C in NCCC=C=O 71.7, H-H in [H][H] 104.1
Formed: C-H in CN 92.7, C-H in CC=C=O 90.1
ΔH = 175.8 - 182.8 = -7.0 kcal/mol